Vibrations (calculated, isolated molecules, harmonic)

CN(C)CNS(=O)(=O)c1cccc(C#N)c1, C10H13N3O2S

Frequencies (harmonic, cm-1): 28, 42, 51, 75, 110, 114, 150, 207, 212, 229, 247, 268, 310, 325, 340, 383, 388, 397, 417, 444, 465, 479, 525, 558, 598, 615, 637, 695, 700, 811, 821, 867, 873, 924, 953, 1006, 1014, 1046, 1062, 1071, 1107, 1116, 1121, 1138, 1187, 1190, 1194, 1232, 1248, 1303, 1313, 1329, 1338, 1400, 1420, 1443, 1448, 1460, 1476, 1495, 1495, 1506, 1509, 1510, 1520, 1620, 1646, 2283, 2945, 2951, 2957, 3079, 3083, 3118, 3124, 3132, 3199, 3210, 3218, 3234, 3616
Zero-point energy: 600 kJ/mol
Entropy at 298.15 K (vibrations below 60 cm^-1 counted as 60): 526.9 J/(mol K)
Rotational constants (GHz): 0.606, 0.424, 0.318

N#CCCO[SiH2]c1ccco1, C7H9NO2Si

Frequencies (harmonic, cm-1): 30, 44, 71, 79, 138, 164, 179, 217, 309, 356, 378, 468, 572, 601, 607, 687, 741, 767, 769, 844, 856, 894, 901, 907, 918, 948, 978, 1028, 1034, 1095, 1101, 1150, 1162, 1194, 1246, 1253, 1293, 1371, 1402, 1429, 1468, 1492, 1521, 1593, 2247, 2292, 2302, 3024, 3067, 3079, 3124, 3248, 3265, 3288
Zero-point energy: 390 kJ/mol
Entropy at 298.15 K (vibrations below 60 cm^-1 counted as 60): 448.8 J/(mol K)
Rotational constants (GHz): 1.470, 0.657, 0.497

CP(C)CC[N+](=O)[O-], C4H10NO2P

Frequencies (harmonic, cm-1): 13, 53, 81, 118, 190, 201, 227, 257, 294, 305, 476, 653, 672, 705, 730, 756, 810, 831, 875, 905, 947, 967, 1008, 1068, 1197, 1238, 1304, 1320, 1335, 1366, 1414, 1463, 1469, 1474, 1477, 1482, 1490, 1612, 3026, 3029, 3035, 3097, 3103, 3116, 3118, 3127, 3131, 3175
Zero-point energy: 381 kJ/mol
Entropy at 298.15 K (vibrations below 60 cm^-1 counted as 60): 420.1 J/(mol K)
Rotational constants (GHz): 3.665, 0.760, 0.706